Tautomeric equilibria (computed, isolated molecules, 298.15 K, ±0.014 eV)

{"tautomer_a": "C=C(O)N(C)CCN", "tautomer_b": "CC(=O)N(C)CCN", "delta_h_a_to_b_ev": -1.060, "delta_g_a_to_b_ev": -1.054, "b_at_equilibrium": ">99"}
{"tautomer_a": "C#CCC1CNN=N1", "tautomer_b": "C#CCC1CN=NN1", "delta_h_a_to_b_ev": -0.037, "delta_g_a_to_b_ev": -0.033, "b_at_equilibrium": 78}
{"tautomer_a": "NC(O)=CC=CBr", "tautomer_b": "NC(=O)CC=CBr", "delta_h_a_to_b_ev": -0.746, "delta_g_a_to_b_ev": -0.739, "b_at_equilibrium": ">99"}
{"tautomer_a": "N=C(O)CC=CBr", "tautomer_b": "NC(=O)CC=CBr", "delta_h_a_to_b_ev": -0.530, "delta_g_a_to_b_ev": -0.521, "b_at_equilibrium": ">99"}
{"tautomer_a": "N=C1N=NCC1O", "tautomer_b": "Nc1[nH]ncc1O", "delta_h_a_to_b_ev": -0.876, "delta_g_a_to_b_ev": -0.912, "b_at_equilibrium": ">99"}
{"tautomer_a": "NC1NN=CC1=O", "tautomer_b": "Nc1[nH]ncc1O", "delta_h_a_to_b_ev": -0.434, "delta_g_a_to_b_ev": -0.479, "b_at_equilibrium": ">99"}
{"tautomer_a": "NC1=NN=CC1O", "tautomer_b": "Nc1[nH]ncc1O", "delta_h_a_to_b_ev": -0.630, "delta_g_a_to_b_ev": -0.675, "b_at_equilibrium": ">99"}
{"tautomer_a": "Nc1n[nH]cc1O", "tautomer_b": "Nc1[nH]ncc1O", "delta_h_a_to_b_ev": 0.122, "delta_g_a_to_b_ev": 0.099, "b_at_equilibrium": 2}
{"tautomer_a": "C=CCC(CC#N)N=O", "tautomer_b": "C=CCC(CC#N)=NO", "delta_h_a_to_b_ev": -0.712, "delta_g_a_to_b_ev": -0.710, "b_at_equilibrium": ">99"}